Computed torsional profiles (isolated molecules, the rest relaxed at each angle, atoms numbered as in the SMILES, hydrogens last, ±0.1 kcal/mol)

**COc1ccc(C(F)F)cc1**

{"c1_o2_c3_c4_angle_degrees": -165, "relative_energy_kcal_per_mol": 0.3}
{"c1_o2_c3_c4_angle_degrees": -150, "relative_energy_kcal_per_mol": 1.2}
{"c1_o2_c3_c4_angle_degrees": -135, "relative_energy_kcal_per_mol": 2.3}
{"c1_o2_c3_c4_angle_degrees": -120, "relative_energy_kcal_per_mol": 3.0}
{"c1_o2_c3_c4_angle_degrees": -105, "relative_energy_kcal_per_mol": 3.3}
{"c1_o2_c3_c4_angle_degrees": -90, "relative_energy_kcal_per_mol": 3.4}
{"c1_o2_c3_c4_angle_degrees": -75, "relative_energy_kcal_per_mol": 3.3}
{"c1_o2_c3_c4_angle_degrees": -60, "relative_energy_kcal_per_mol": 3.0}
{"c1_o2_c3_c4_angle_degrees": -45, "relative_energy_kcal_per_mol": 2.2}
{"c1_o2_c3_c4_angle_degrees": -30, "relative_energy_kcal_per_mol": 1.1}
{"c1_o2_c3_c4_angle_degrees": -15, "relative_energy_kcal_per_mol": 0.3}
{"c1_o2_c3_c4_angle_degrees": 0, "relative_energy_kcal_per_mol": 0.0}
{"c1_o2_c3_c4_angle_degrees": 15, "relative_energy_kcal_per_mol": 0.3}
{"c1_o2_c3_c4_angle_degrees": 30, "relative_energy_kcal_per_mol": 1.1}
{"c1_o2_c3_c4_angle_degrees": 45, "relative_energy_kcal_per_mol": 2.2}
{"c1_o2_c3_c4_angle_degrees": 60, "relative_energy_kcal_per_mol": 3.0}
{"c1_o2_c3_c4_angle_degrees": 75, "relative_energy_kcal_per_mol": 3.3}
{"c1_o2_c3_c4_angle_degrees": 90, "relative_energy_kcal_per_mol": 3.4}
{"c1_o2_c3_c4_angle_degrees": 105, "relative_energy_kcal_per_mol": 3.3}
{"c1_o2_c3_c4_angle_degrees": 120, "relative_energy_kcal_per_mol": 3.0}
{"c1_o2_c3_c4_angle_degrees": 135, "relative_energy_kcal_per_mol": 2.3}
{"c1_o2_c3_c4_angle_degrees": 150, "relative_energy_kcal_per_mol": 1.2}
{"c1_o2_c3_c4_angle_degrees": 165, "relative_energy_kcal_per_mol": 0.3}
{"c1_o2_c3_c4_angle_degrees": 180, "relative_energy_kcal_per_mol": 0.0}

**O=C[C@@H]1CCO1**

{"o1_c2_c3_c4_angle_degrees": -165, "relative_energy_kcal_per_mol": 2.5}
{"o1_c2_c3_c4_angle_degrees": -150, "relative_energy_kcal_per_mol": 1.6}
{"o1_c2_c3_c4_angle_degrees": -135, "relative_energy_kcal_per_mol": 0.9}
{"o1_c2_c3_c4_angle_degrees": -120, "relative_energy_kcal_per_mol": 0.4}
{"o1_c2_c3_c4_angle_degrees": -105, "relative_energy_kcal_per_mol": 0.1}
{"o1_c2_c3_c4_angle_degrees": -90, "relative_energy_kcal_per_mol": 0.1}
{"o1_c2_c3_c4_angle_degrees": -75, "relative_energy_kcal_per_mol": 0.2}
{"o1_c2_c3_c4_angle_degrees": -60, "relative_energy_kcal_per_mol": 0.1}
{"o1_c2_c3_c4_angle_degrees": -45, "relative_energy_kcal_per_mol": 0.0}
{"o1_c2_c3_c4_angle_degrees": -30, "relative_energy_kcal_per_mol": 0.0}
{"o1_c2_c3_c4_angle_degrees": -15, "relative_energy_kcal_per_mol": 0.4}
{"o1_c2_c3_c4_angle_degrees": 0, "relative_energy_kcal_per_mol": 1.0}
{"o1_c2_c3_c4_angle_degrees": 15, "relative_energy_kcal_per_mol": 1.8}
{"o1_c2_c3_c4_angle_degrees": 30, "relative_energy_kcal_per_mol": 2.5}
{"o1_c2_c3_c4_angle_degrees": 45, "relative_energy_kcal_per_mol": 2.8}
{"o1_c2_c3_c4_angle_degrees": 60, "relative_energy_kcal_per_mol": 2.5}
{"o1_c2_c3_c4_angle_degrees": 75, "relative_energy_kcal_per_mol": 2.0}
{"o1_c2_c3_c4_angle_degrees": 90, "relative_energy_kcal_per_mol": 1.6}
{"o1_c2_c3_c4_angle_degrees": 105, "relative_energy_kcal_per_mol": 1.6}
{"o1_c2_c3_c4_angle_degrees": 120, "relative_energy_kcal_per_mol": 2.0}
{"o1_c2_c3_c4_angle_degrees": 135, "relative_energy_kcal_per_mol": 2.8}
{"o1_c2_c3_c4_angle_degrees": 150, "relative_energy_kcal_per_mol": 3.7}
{"o1_c2_c3_c4_angle_degrees": 165, "relative_energy_kcal_per_mol": 4.0}
{"o1_c2_c3_c4_angle_degrees": 180, "relative_energy_kcal_per_mol": 3.5}

**C#CC/C=N/C**

{"c2_c3_c4_n5_angle_degrees": -165, "relative_energy_kcal_per_mol": 0.7}
{"c2_c3_c4_n5_angle_degrees": -150, "relative_energy_kcal_per_mol": 0.3}
{"c2_c3_c4_n5_angle_degrees": -135, "relative_energy_kcal_per_mol": 0.0}
{"c2_c3_c4_n5_angle_degrees": -120, "relative_energy_kcal_per_mol": 0.0}
{"c2_c3_c4_n5_angle_degrees": -105, "relative_energy_kcal_per_mol": 0.5}
{"c2_c3_c4_n5_angle_degrees": -90, "relative_energy_kcal_per_mol": 1.3}
{"c2_c3_c4_n5_angle_degrees": -75, "relative_energy_kcal_per_mol": 2.2}
{"c2_c3_c4_n5_angle_degrees": -60, "relative_energy_kcal_per_mol": 2.8}
{"c2_c3_c4_n5_angle_degrees": -45, "relative_energy_kcal_per_mol": 2.8}
{"c2_c3_c4_n5_angle_degrees": -30, "relative_energy_kcal_per_mol": 2.3}
{"c2_c3_c4_n5_angle_degrees": -15, "relative_energy_kcal_per_mol": 1.8}
{"c2_c3_c4_n5_angle_degrees": 0, "relative_energy_kcal_per_mol": 1.6}
{"c2_c3_c4_n5_angle_degrees": 15, "relative_energy_kcal_per_mol": 1.8}
{"c2_c3_c4_n5_angle_degrees": 30, "relative_energy_kcal_per_mol": 2.3}
{"c2_c3_c4_n5_angle_degrees": 45, "relative_energy_kcal_per_mol": 2.8}
{"c2_c3_c4_n5_angle_degrees": 60, "relative_energy_kcal_per_mol": 2.8}
{"c2_c3_c4_n5_angle_degrees": 75, "relative_energy_kcal_per_mol": 2.2}
{"c2_c3_c4_n5_angle_degrees": 90, "relative_energy_kcal_per_mol": 1.3}
{"c2_c3_c4_n5_angle_degrees": 105, "relative_energy_kcal_per_mol": 0.5}
{"c2_c3_c4_n5_angle_degrees": 120, "relative_energy_kcal_per_mol": 0.0}
{"c2_c3_c4_n5_angle_degrees": 135, "relative_energy_kcal_per_mol": 0.0}
{"c2_c3_c4_n5_angle_degrees": 150, "relative_energy_kcal_per_mol": 0.3}
{"c2_c3_c4_n5_angle_degrees": 165, "relative_energy_kcal_per_mol": 0.7}
{"c2_c3_c4_n5_angle_degrees": 180, "relative_energy_kcal_per_mol": 0.9}